Calculated enthalpies of isomers (isolated molecules, 298.15 K, machine-learned potential, ±0.2 kcal/mol):

C10H13NOS:

| isomer | ΔH relative to the lowest isomer listed (kcal/mol) |
| --- | --- |
| C=C[C@H](N/C=C/CO)c1cccs1 | 0.0 |
| C=C[C@H](N/C=C\CO)c1cccs1 | 0.7 |

C6H11NOS:

| isomer | ΔH relative to the lowest isomer listed (kcal/mol) |
| --- | --- |
| C[S@](=O)/C(=C\N)C1CC1 | 0.0 |
| C[S@](=O)/C(=C/N)C1CC1 | 0.3 |

C13H21F2N5O3S:

| isomer | ΔH relative to the lowest isomer listed (kcal/mol) |
| --- | --- |
| CC(C)[C@H]1C[C@@](N)(C(=O)N(c2nnsn2)C(F)F)[C@H](C)[C@@H](CO)O1 | 0.0 |
| CC(C)[C@H]1C[C@](N)(C(=O)N(c2nnsn2)C(F)F)[C@H](C)[C@@H](CO)O1 | 0.6 |
| CC(C)[C@H]1C[C@@](N)(C(=O)N(c2nnsn2)C(F)F)[C@H](C)[C@H](CO)O1 | 5.8 |